Conformers, computed (gas phase, atoms numbered as in the SMILES, hydrogens last, machine-learned potential, ±0.1 kcal/mol):

c1ccc2c(c1)C[C@H]1SCCC[C@@H]21:

conformer: shape, energy above the lowest (kcal/mol)
1: C7 on C8 equatorial; C4 on C13 axial, 0.00
2: differs in other angles, 2.53
3: differs in other angles, 2.70
4: differs in other angles, 2.72
5: differs in other angles, 2.80

C[Si](C)(C)C[C@H]([SiH3])CO:

1: C1-Si2-C5-C6 -162°; Si2-C5-C6-Si7 -65°; C5-C6-C8-O9 70°; C6-C8-O9-H27 177°, 0.00
2: C1-Si2-C5-C6 34°; Si2-C5-C6-Si7 -166°; C5-C6-C8-O9 -68°; C6-C8-O9-H27 178°, 0.39
3: C1-Si2-C5-C6 59°; Si2-C5-C6-Si7 -99°; C5-C6-C8-O9 -63°; C6-C8-O9-H27 175°, 0.50
4: C1-Si2-C5-C6 -142°; Si2-C5-C6-Si7 -71°; C5-C6-C8-O9 176°; C6-C8-O9-H27 -176°, 0.69
5: C1-Si2-C5-C6 -49°; Si2-C5-C6-Si7 79°; C5-C6-C8-O9 -59°; C6-C8-O9-H27 72°, 1.16

CC(=O)CCSCB(O)O:

1: C1-C2-C4-C5 -169°; C2-C4-C5-S6 72°; C4-C5-S6-C7 -158°; C5-S6-C7-B8 67°; S6-C7-B8-O9 -179°; hydrogen bond O10-H···O3 1.92 Å, 0.00
2: C1-C2-C4-C5 -170°; C2-C4-C5-S6 72°; C4-C5-S6-C7 -158°; C5-S6-C7-B8 67°; S6-C7-B8-O9 -179°; hydrogen bond O10-H···O3 1.94 Å, 2.86
3: C1-C2-C4-C5 -176°; C2-C4-C5-S6 -179°; C4-C5-S6-C7 179°; C5-S6-C7-B8 161°; S6-C7-B8-O9 -28°, 3.03

ClC1=CCC[C@H]1c1ccc(Cl)cc1:

1: C5-C6-C7-C8 -112°, 0.00
2: C5-C6-C7-C8 -103°, 0.12

CCc1ccc2cccc(NC(C)=O)c2c1:

1: C1-C2-C3-C4 -71°; C9-C10-N11-C12 13°; C10-N11-C12-C13 177°, 0.00
2: C1-C2-C3-C4 75°; C9-C10-N11-C12 -9°; C10-N11-C12-C13 -177°, 0.05
3: C1-C2-C3-C4 -179°; C9-C10-N11-C12 -11°; C10-N11-C12-C13 -179°, 0.39
4: C1-C2-C3-C4 180°; C9-C10-N11-C12 103°; C10-N11-C12-C13 -9°, 1.01
5: C1-C2-C3-C4 -3°; C9-C10-N11-C12 4°; C10-N11-C12-C13 178°, 1.54

CO[N@]1C[C@H]1N:

1: C1-O2-N3-C4 166°; C4-C5-N6-H13 146°, 0.00
2: C1-O2-N3-C4 174°; C4-C5-N6-H13 148°, 0.06
3: C1-O2-N3-C4 -147°; C4-C5-N6-H13 149°, 0.55